Calculated conformers (isolated molecules, atoms numbered as in the SMILES, hydrogens last, machine-learned potential, ±0.1 kcal/mol)

**CO[C@@H]1CCC[C@@H]1/C=N\O**

conformer,shape,energy above the lowest (kcal/mol)
1,C1-O2-C3-C4 -80°; C6-C7-C8-N9 89°; C8-N9-O10-H23 178°,0.00
2,C1-O2-C3-C4 -79°; C6-C7-C8-N9 132°; C8-N9-O10-H23 -179°,0.24
3,C1-O2-C3-C4 -81°; C6-C7-C8-N9 134°; C8-N9-O10-H23 -179°,0.25
4,C1-O2-C3-C4 -148°; C6-C7-C8-N9 156°; C8-N9-O10-H23 -178°,0.95

**CO[C@@H]1CCC[C@H]1/C=N/O**

conformer,shape,energy above the lowest (kcal/mol)
1,C1-O2-C3-C4 -173°; C6-C7-C8-N9 -120°; C8-N9-O10-H23 -179°,0.00
2,C1-O2-C3-C4 -164°; C6-C7-C8-N9 108°; C8-N9-O10-H23 -180°,0.53
3,C1-O2-C3-C4 -76°; C6-C7-C8-N9 -2°; C8-N9-O10-H23 179°,0.53
4,C1-O2-C3-C4 -80°; C6-C7-C8-N9 -118°; C8-N9-O10-H23 180°,0.73
5,C1-O2-C3-C4 -69°; C6-C7-C8-N9 -2°; C8-N9-O10-H23 179°,1.04

**CO[C@@H]1CCC[C@@H]1CC[C@@H]1CO[C@H]2CCCC[C@@H]12**

conformer,shape,energy above the lowest (kcal/mol)
1,C1-O2-C3-C4 -79°; C6-C7-C8-C9 64°; C7-C8-C9-C10 178°; C8-C9-C10-C11 65°; O12 on C13 axial; C10 on C18 equatorial,0.00
2,C1-O2-C3-C4 -173°; C6-C7-C8-C9 74°; C7-C8-C9-C10 179°; C8-C9-C10-C11 -64°; O12 on C13 equatorial; C10 on C18 axial,0.25
3,C1-O2-C3-C4 -79°; C6-C7-C8-C9 66°; C7-C8-C9-C10 66°; C8-C9-C10-C11 -88°; O12 on C13 axial; C10 on C18 equatorial,0.55
4,C1-O2-C3-C4 -80°; C6-C7-C8-C9 180°; C7-C8-C9-C10 -178°; C8-C9-C10-C11 -66°,1.04
5,C1-O2-C3-C4 -172°; C6-C7-C8-C9 71°; C7-C8-C9-C10 64°; C8-C9-C10-C11 -81°; O12 on C13 equatorial; C10 on C18 axial,1.16

**CO[C@@H]1CCC[C@@H]1CC[C@H]1CO[C@H]2CCCC[C@H]12**

conformer,shape,energy above the lowest (kcal/mol)
1,C1-O2-C3-C4 -79°; C6-C7-C8-C9 64°; C7-C8-C9-C10 177°; C8-C9-C10-C11 65°; O12 on C13 equatorial; C10 on C18 equatorial,0.00
2,C1-O2-C3-C4 -79°; C6-C7-C8-C9 175°; C7-C8-C9-C10 82°; C8-C9-C10-C11 63°; O12 on C13 equatorial; C10 on C18 equatorial,0.27
3,C1-O2-C3-C4 -80°; C6-C7-C8-C9 178°; C7-C8-C9-C10 174°; C8-C9-C10-C11 163°; O12 on C13 equatorial; C10 on C18 equatorial,0.27
4,C1-O2-C3-C4 -78°; C6-C7-C8-C9 178°; C7-C8-C9-C10 175°; C8-C9-C10-C11 -69°; O12 on C13 equatorial; C10 on C18 equatorial,0.80
5,C1-O2-C3-C4 -77°; C6-C7-C8-C9 61°; C7-C8-C9-C10 -179°; C8-C9-C10-C11 169°; O12 on C13 equatorial; C10 on C18 equatorial,0.92

**CO[C@@H]1CCC[C@@H]1NC(=O)[C@@H]1CCCCNC1**

conformer,shape,energy above the lowest (kcal/mol)
1,C1-O2-C3-C4 -80°; C6-C7-N8-C9 94°; C7-N8-C9-O10 1°; N8-C9-C11-C12 -118°,0.00
2,C1-O2-C3-C4 -82°; C6-C7-N8-C9 143°; C7-N8-C9-O10 -11°; N8-C9-C11-C12 -105°,0.47
3,C1-O2-C3-C4 -81°; C6-C7-N8-C9 90°; C7-N8-C9-O10 3°; N8-C9-C11-C12 -121°,0.53
4,C1-O2-C3-C4 -173°; C6-C7-N8-C9 76°; C7-N8-C9-O10 -5°; N8-C9-C11-C12 -128°,1.40
5,C1-O2-C3-C4 -78°; C6-C7-N8-C9 78°; C7-N8-C9-O10 7°; N8-C9-C11-C12 75°,1.65

**CO[C@@H]1CCC[C@@H]1Oc1cccc(/C(C)=N/O)c1**

conformer,shape,energy above the lowest (kcal/mol)
1,C1-O2-C3-C4 -161°; C6-C7-O8-C9 167°; C7-O8-C9-C10 180°; C12-C13-C14-C15 21°; C14-N16-O17-H36 180°,0.00
2,C1-O2-C3-C4 179°; C6-C7-O8-C9 82°; C7-O8-C9-C10 177°; C12-C13-C14-C15 16°; C14-N16-O17-H36 179°,0.13
3,C1-O2-C3-C4 -158°; C6-C7-O8-C9 75°; C7-O8-C9-C10 -177°; C12-C13-C14-C15 -21°; C14-N16-O17-H36 180°,0.68
4,C1-O2-C3-C4 -164°; C6-C7-O8-C9 167°; C7-O8-C9-C10 -2°; C12-C13-C14-C15 23°; C14-N16-O17-H36 -180°,0.98
5,C1-O2-C3-C4 -64°; C6-C7-O8-C9 155°; C7-O8-C9-C10 -167°; C12-C13-C14-C15 -154°; C14-N16-O17-H36 180°,1.27